Calculated positions (bohr), relaxed positions (bohr), forces (hartree/bohr, ±0.00018) and work on the way back, half of force times distance (hartree), a distorted molecule. Atoms in the order of the SMILES, hydrogens last

C=C/C=C(\C(N)=O)N(C)C:

atom x y z x0 y0 z0 Fx Fy Fz work
C1 -3.003 -5.826 0.858 -3.225 -6.010 0.800 -0.1077 -0.3054 0.0436 0.0388
C2 -3.032 -3.663 0.409 -3.069 -3.561 0.174 -0.0246 0.3104 -0.0947 0.0274
C3 -0.750 -2.194 0.439 -0.713 -2.171 0.382 0.0728 -0.0050 0.0165 0.0008
C4 -0.468 0.292 -0.165 -0.348 0.297 -0.151 0.0879 -0.0318 0.0107 0.0053
C5 -2.430 1.697 -1.188 -2.471 1.938 -1.089 -0.0737 0.1067 0.0009 0.0144
N6 -2.198 4.402 -0.058 -2.421 4.321 -0.144 -0.2735 -0.0997 -0.2330 0.0446
O7 -4.236 1.046 -2.550 -4.107 1.206 -2.534 0.0442 0.0165 0.0298 0.0044
N8 2.033 1.854 0.285 1.915 1.616 0.353 -0.0355 -0.0757 0.0169 0.0117
C9 3.767 0.180 1.677 3.801 0.252 1.798 0.0094 0.1601 0.0856 0.0111
C10 3.374 2.627 -1.971 3.041 2.754 -1.899 -0.1832 0.0290 0.0268 0.0333
H11 -5.081 -6.926 0.557 -4.983 -7.035 0.637 0.0618 0.0233 0.0115 0.0022
H12 -1.579 -6.996 1.579 -1.592 -7.039 1.475 0.0223 -0.0096 0.0061 -0.0003
H13 -4.663 -2.467 -0.507 -4.708 -2.570 -0.530 0.0260 -0.0336 0.0247 0.0009
H14 1.087 -3.422 1.042 0.871 -3.246 1.105 -0.0457 0.0352 -0.0105 0.0077
H15 -3.872 5.442 -0.445 -3.826 5.505 -0.609 0.0460 -0.0144 0.0180 -0.0009
H16 -0.965 4.586 0.902 -1.078 4.821 1.094 0.2084 0.0475 0.1734 0.0105
H17 5.549 1.798 2.261 5.343 1.542 2.233 -0.0447 -0.0562 -0.0178 0.0120
H18 2.973 -0.294 3.505 2.979 -0.421 3.557 -0.0035 -0.0001 0.0024 0.0001
H19 4.462 -1.351 0.935 4.586 -1.366 0.766 0.0404 -0.0820 -0.0567 0.0079
H20 4.537 3.872 -1.492 4.514 4.071 -1.326 0.1128 0.0967 0.0341 0.0112
H21 1.906 3.573 -3.093 1.617 3.782 -2.961 0.0029 0.0116 0.0006 0.0008
H22 3.717 1.302 -3.085 3.876 1.315 -3.134 0.0573 -0.1233 -0.0890 0.0059

Sum of the work: 0.2498 hartree. Energy above the relaxed shape: 0.2480 hartree